Conformers of CCOc1ccnc(CC(=O)c2cncc(N)c2C)c1S (calculated, gas phase, atoms numbered as in the SMILES, hydrogens last, ±0.4 kJ/mol):

| conformer | shape | ΔE (kJ/mol) |
| --- | --- | --- |
| 1 | C1-C2-O3-C4 -178°; C2-O3-C4-C5 -3°; N7-C8-C9-C10 117°; C8-C9-C10-O11 146°; C9-C10-C12-C13 -36° | 0.0 |
| 2 | C1-C2-O3-C4 179°; C2-O3-C4-C5 1°; N7-C8-C9-C10 -106°; C8-C9-C10-O11 20°; C9-C10-C12-C13 -33° | 4.6 |
| 3 | C1-C2-O3-C4 -179°; C2-O3-C4-C5 0°; N7-C8-C9-C10 -105°; C8-C9-C10-O11 -120°; C9-C10-C12-C13 -127° | 8.2 |
| 4 | C1-C2-O3-C4 -80°; C2-O3-C4-C5 -2°; N7-C8-C9-C10 -106°; C8-C9-C10-O11 -148°; C9-C10-C12-C13 -115° | 12.8 |
| 5 | C1-C2-O3-C4 -78°; C2-O3-C4-C5 -4°; N7-C8-C9-C10 -80°; C8-C9-C10-O11 113°; C9-C10-C12-C13 -78° | 15.8 |